**Bonds broken and formed, computed (gas phase, 298.15 K, bond dissociation enthalpies in kcal/mol, from a machine-learned potential, ±0.5 kcal/mol)**

propynylbenzene, CC#Cc1ccccc1 + bromine, BrBr -> hydrogen bromide, Br + CC#Cc1ccc(Br)cc1: ΔH -10.6 kcal/mol
  broken: H-C in propynylbenzene, CC#Cc1ccccc1 112.9, Br-Br in bromine, BrBr 46.0
  formed: H-Br in hydrogen bromide, Br 87.2, C-Br in CC#Cc1ccc(Br)cc1 82.3

CC(=O)C#CCC(F)F + hydrogen peroxide, OO -> OCC(F)F + CC(=O)C#CO: ΔH -43.8 kcal/mol
  broken: C-C in CC(=O)C#CCC(F)F 125.0, O-O in hydrogen peroxide, OO 50.1
  formed: C-O in OCC(F)F 95.8, C-O in CC(=O)C#CO 123.1

CC(=O)C#CCc1ccc(N)cc1 + chlorine, ClCl -> hydrogen chloride, Cl + Nc1ccc(CC#CC(=O)CCl)cc1: ΔH -23.9 kcal/mol
  broken: H-C in CC(=O)C#CCc1ccc(N)cc1 96.0, Cl-Cl in chlorine, ClCl 57.8
  formed: H-Cl in hydrogen chloride, Cl 103.0, C-Cl in Nc1ccc(CC#CC(=O)CCl)cc1 74.7